Calculated geometry (isolated molecules, Å, at the energy minimum)

46
C14H25N3O2S2
N 1.002 -3.291 0.441
C 1.040 -1.848 0.612
H 1.247 -4.770 -1.011
C -0.656 0.887 1.418
H -2.833 4.203 3.682
H 2.959 -3.215 -3.204
C -0.990 2.360 1.592
H -0.841 5.383 2.070
H 0.627 2.906 2.901
H -2.910 4.284 1.924
S 0.147 0.640 -0.171
H 0.077 -3.635 0.670
H -0.892 -1.417 -0.244
C -3.184 1.494 2.111
N 0.902 -3.477 -3.321
H -1.716 2.017 3.567
H 2.070 -1.507 0.505
H 0.707 3.717 1.344
C -2.317 3.922 2.766
C 0.152 -1.129 -0.410
C 0.026 3.364 2.114
O -0.667 1.226 -1.200
N 2.166 -1.385 -3.712
O 1.499 1.101 0.010
H 1.508 -0.985 -4.371
H -0.523 4.788 3.683
C -2.104 2.421 2.625
H 2.405 -3.456 -1.068
C -0.872 4.493 2.696
H 0.157 -3.286 -3.980
H 1.827 0.170 -2.369
H -3.902 1.178 2.864
H -1.407 2.717 0.644
C 0.493 -3.020 -1.994
H -0.271 -1.076 -2.505
H -3.708 1.923 1.259
C 1.350 -3.691 -0.918
H 2.671 -1.210 -1.710
S -2.251 0.006 1.578
C 1.849 -0.917 -2.366
H -0.536 -3.360 -1.840
H 0.724 -1.613 1.629
C 0.513 -1.483 -1.859
H 0.053 0.537 2.168
C 2.125 -2.833 -3.794
H 2.286 -3.134 -4.826
SMILES: O=S(=O)([C@@H]1CNC[C@@H]2NCNC[C@@H]21)[C@@H]1SC[C@@H]2CCC[C@H]21